## Computed enthalpies of isomers (gas phase, 298.15 K)

### C8H7N3O4 (±1 kJ/mol)

isomer: ΔH relative to the lowest isomer listed (kJ/mol)
- O=C(Cc1ccncc1)O/N=C/[N+](=O)[O-]: 0
- O=C(Cc1ccncc1)O/N=C\[N+](=O)[O-]: 7

### C5H11N (±0.7 kJ/mol)

- C/N=C/C(C)C: 0
- C/N=C\C(C)C: 17

### C13H25N8OP (±1.4 kJ/mol)

- C[C@@H](c1nnc(N)c(C(=O)C[P@](C)CNN)n1)N1CCCNC1: 0
- C[C@@H](c1nnc(N)c(C(=O)C[P@@](C)CNN)n1)N1CCCNC1: 7

### C5H5FN2OS (±1.9 kJ/mol)

- CC(=O)Nc1nc(F)cs1: 0
- COc1cc(S)nc(F)n1: 32
- OCc1cc(F)nc(S)n1: 39
- C[S@@](=O)c1nccc(F)n1: 142
- O=C(NF)Nc1cccs1: 208
- FNC(=S)Nc1ccco1: 296

### C8H11NO (±0.8 kJ/mol)

- C#C[C@@H]1CC[C@@H]1NC(C)=O: 0
- C#C[C@@H]1CC[C@H]1NC(C)=O: 3

### C4H5N (±0.6 kJ/mol)

- C/C=C\C#N: 0
- C/C=C/C#N: 2

### C12H14O (±1 kJ/mol)

- CC#C[C@H]1C=C[C@@H](CC(C)=O)C=C1: 0
- CC#C[C@H]1C=C[C@H](CC(C)=O)C=C1: 0

### C7H11NO4 (±2 kJ/mol)

- CC(=O)O[C@@H]1NC(=O)[C@H]1CCO: 0
- COC[C@@H]1NC(=O)[C@H]1CC(=O)O: 28
- COC(=O)[C@@H]1NC(=O)[C@@H]1CCO: 36
- COC[C@@H]1C(=O)N[C@H]1OC(C)=O: 50